**Geometry (calculated, gas phase, Å, at the energy minimum)**

14
C3H8O2Si
H -1.344 -2.370 0.992
O 1.087 1.205 -0.040
C 0.346 0.056 0.000
H 2.836 1.961 -0.718
C 2.291 1.024 -0.773
H 2.895 0.227 -0.333
H -3.357 -1.386 0.095
H 2.075 0.784 -1.814
Si -2.152 -1.141 0.906
C -1.104 0.181 0.105
H 0.875 -0.803 0.409
O -0.437 -0.241 -1.135
H -1.459 1.206 0.048
H -2.553 -0.703 2.257

Structure: CO[C@@H]1O[C@H]1[SiH3]

15
C7H5NO2
H -0.839 2.490 0.326
C -0.749 -1.383 -0.864
C -1.652 -1.691 -1.913
H -0.056 -3.258 -0.006
C 0.248 2.495 0.258
C 0.688 -1.305 0.826
C 0.372 -0.040 0.427
C 0.813 1.276 0.927
N -2.388 -1.966 -2.764
C -0.043 -2.183 -0.015
H 1.360 -1.553 1.627
O 1.602 1.320 1.847
H 0.501 2.490 -0.802
O -0.510 -0.072 -0.611
H 0.652 3.381 0.737

Structure: CC(=O)c1ccc(C#N)o1

29
C12H14O3
C 0.674 1.117 1.206
H 1.873 -1.904 0.035
C -1.974 0.917 3.951
H 1.174 -0.744 2.019
C 0.504 -1.504 -2.169
H -0.251 0.264 -4.959
H 1.859 1.507 -1.442
C -0.702 -0.799 0.974
H -2.394 0.553 1.452
H 0.388 -2.495 -1.749
H 0.949 2.012 -3.681
C 0.763 -0.393 1.069
H -1.042 -0.758 -0.060
C 1.333 0.743 -1.998
H 2.656 -0.330 0.097
H -0.525 -1.996 -3.985
C 0.143 0.045 -3.977
C 1.701 -0.831 -0.058
C -1.384 0.294 1.774
C 0.817 1.026 -3.258
H -1.440 1.865 3.899
C 1.179 -0.527 -1.437
H -3.016 1.072 3.661
O -1.365 -0.057 3.115
C -0.011 -1.224 -3.430
O -0.594 1.472 1.549
H -1.934 0.528 4.963
H -0.921 -1.779 1.389
O 1.542 1.926 1.052

Structure: CO[C@@H]1C[C@@H](Cc2ccccc2)C(=O)O1

39
C12H18BrClN2O3SSi
Si 0.284 2.804 -1.990
C 0.547 2.197 -3.730
S -2.150 -0.741 0.704
O 0.424 0.247 -0.971
H 0.945 -4.397 -0.198
H -0.078 2.322 0.932
H 2.369 4.092 -1.767
C 0.841 -5.756 1.463
Br -2.938 -0.277 3.703
H 1.029 2.961 -4.342
C 0.697 -3.601 1.736
C 0.705 -1.760 0.248
C -0.679 0.266 1.083
C 1.902 3.283 -1.203
C 0.530 -0.247 0.296
H 2.590 2.437 -1.189
H -1.095 4.568 -0.919
H -0.522 0.258 2.158
C 0.606 -4.227 2.944
C -2.417 -1.515 2.284
O 0.888 -2.399 -0.747
C -0.497 1.392 -0.994
H -0.570 5.064 -2.525
H 1.774 3.625 -0.176
N 0.699 -5.587 2.754
H -1.810 2.076 0.618
H -0.398 1.934 -4.206
H -3.239 -2.213 2.166
N 0.845 -4.573 0.786
Cl 2.054 0.377 1.113
H 0.948 -6.700 0.959
H 0.492 -3.782 3.916
H -1.531 -2.025 2.644
H -1.402 1.033 -1.498
H 1.183 1.312 -3.733
C -0.816 1.660 0.475
C -0.935 4.219 -1.940
H -1.902 3.926 -2.351
O 0.627 -2.254 1.500

Structure: C[Si](C)(C)[C@@H]1C[C@@H](SCBr)[C@@](Cl)(C(=O)Oc2cnc[nH]2)O1

39
C12H18BrClN2O3SSi
C 0.206 3.877 2.241
H -0.188 4.091 3.236
H -1.492 0.268 1.732
H 0.942 1.265 4.164
H 0.632 2.765 -1.734
H 2.283 -6.456 -0.063
C 0.586 -0.019 -1.246
Cl 1.897 0.162 -2.498
H 1.211 4.300 2.186
H 1.945 2.172 0.093
H -1.072 -4.287 -1.300
H -2.684 -0.616 -2.581
H 2.336 1.548 3.121
S -1.141 1.104 -3.218
O -0.953 -1.850 -1.510
H -3.210 0.334 -4.007
C -0.544 0.967 -1.526
H 1.365 0.090 2.916
C 1.319 1.154 3.146
C -1.502 1.337 1.948
H -1.956 1.470 2.932
C 1.627 -5.653 -0.349
H 2.945 -3.984 -0.153
C -0.071 -4.493 -0.981
H -2.154 1.823 1.219
H -0.749 2.932 -0.650
O 1.168 -2.270 -0.868
N 2.038 -4.353 -0.374
C 0.935 1.766 0.188
H -1.388 0.651 -0.912
H -0.420 4.403 1.520
N 0.375 -5.772 -0.705
C 0.154 -1.477 -1.242
Si 0.226 2.038 1.925
O 1.049 0.310 0.003
C 0.047 2.260 -0.967
Br -3.971 1.391 -1.882
C -2.749 0.370 -3.026
C 0.958 -3.619 -0.777

Structure: C[Si](C)(C)[C@@H]1C[C@@H](SCBr)[C@](Cl)(C(=O)Oc2cnc[nH]2)O1

39
C12H18BrClN2O3SSi
Si -0.333 3.007 0.716
H 1.784 2.850 2.015
H -0.258 3.022 -1.744
H 2.070 2.631 0.290
C -0.214 -0.995 1.556
C 1.493 3.195 1.022
H 1.777 4.246 0.941
C 0.649 -3.964 -4.362
N 0.434 -3.525 -3.090
H 0.012 -4.000 -2.312
C -0.806 1.173 0.817
H -0.074 -4.273 3.256
H -1.122 4.952 2.026
H 1.864 -1.050 -4.629
H 0.472 0.790 2.549
H -1.083 3.506 3.029
C -0.445 0.415 2.091
S 0.629 -2.110 2.692
O -0.123 0.441 -0.267
H -1.174 -1.451 1.308
H -1.848 3.534 -1.176
C 0.920 -2.247 -3.051
C -1.327 3.881 2.033
H -1.876 1.049 0.620
O -0.111 -2.873 -0.563
N 1.228 -3.055 -5.106
C -0.502 -3.480 2.652
Cl 2.262 -0.387 0.524
C 0.487 -0.685 0.235
H -2.399 3.749 1.878
O 0.913 -1.418 -1.959
H -1.241 0.435 2.830
H -0.685 -3.812 1.637
Br -2.268 -3.105 3.415
H -0.489 4.656 -1.120
C 0.395 -1.803 -0.794
C 1.407 -1.961 -4.290
H 0.361 -4.950 -4.680
C -0.777 3.612 -0.988

Structure: C[Si](C)(C)[C@@H]1C[C@H](SCBr)[C@@](Cl)(C(=O)Oc2cnc[nH]2)O1